## Calculated conformers (gas phase, atoms numbered as in the SMILES, hydrogens last, ±0.4 kJ/mol)

### CS(=O)(=O)/C(Cc1ccc(F)cc1)=N/O

{"conformer": "1", "shape": "C1-S2-C5-C6 176°; S2-C5-C6-C7 -109°; C5-C6-C7-C8 -108°; C5-N14-O15-H25 180°", "energy_above_the_lowest_kj_per_mol": 0.00}
{"conformer": "2", "shape": "C1-S2-C5-C6 98°; S2-C5-C6-C7 -76°; C5-C6-C7-C8 -74°; C5-N14-O15-H25 176°", "energy_above_the_lowest_kj_per_mol": 2.97}

### CNC[P@](C)c1cccn1/C=N/O

{"conformer": "1", "shape": "C1-N2-C3-P4 174°; N2-C3-P4-C5 51°; C3-P4-C6-C7 94°; C9-N10-C11-N12 -10°; C11-N12-O13-H27 178°", "energy_above_the_lowest_kj_per_mol": 0.00}
{"conformer": "2", "shape": "C1-N2-C3-P4 -176°; N2-C3-P4-C5 180°; C3-P4-C6-C7 92°; C9-N10-C11-N12 -6°; C11-N12-O13-H27 179°", "energy_above_the_lowest_kj_per_mol": 5.25}
{"conformer": "3", "shape": "C1-N2-C3-P4 -80°; N2-C3-P4-C5 -77°; C3-P4-C6-C7 95°; C9-N10-C11-N12 -8°; C11-N12-O13-H27 180°", "energy_above_the_lowest_kj_per_mol": 6.88}
{"conformer": "4", "shape": "C1-N2-C3-P4 174°; N2-C3-P4-C5 38°; C3-P4-C6-C7 -9°; C9-N10-C11-N12 13°; C11-N12-O13-H27 -179°", "energy_above_the_lowest_kj_per_mol": 10.88}

### CNC[P@](C)c1cccn1/C=N\O

{"conformer": "1", "shape": "C1-N2-C3-P4 175°; N2-C3-P4-C5 50°; C3-P4-C6-C7 97°; C9-N10-C11-N12 -17°; C11-N12-O13-H27 -178°", "energy_above_the_lowest_kj_per_mol": 0.00}
{"conformer": "2", "shape": "C1-N2-C3-P4 179°; N2-C3-P4-C5 -76°; C3-P4-C6-C7 69°; C9-N10-C11-N12 -7°; C11-N12-O13-H27 -180°", "energy_above_the_lowest_kj_per_mol": 6.27}
{"conformer": "3", "shape": "C1-N2-C3-P4 176°; N2-C3-P4-C5 162°; C3-P4-C6-C7 66°; C9-N10-C11-N12 1°; C11-N12-O13-H27 -180°", "energy_above_the_lowest_kj_per_mol": 6.62}
{"conformer": "4", "shape": "C1-N2-C3-P4 -175°; N2-C3-P4-C5 -179°; C3-P4-C6-C7 91°; C9-N10-C11-N12 -8°; C11-N12-O13-H27 -179°", "energy_above_the_lowest_kj_per_mol": 6.93}
{"conformer": "5", "shape": "C1-N2-C3-P4 -82°; N2-C3-P4-C5 -76°; C3-P4-C6-C7 50°; C9-N10-C11-N12 0°; C11-N12-O13-H27 179°", "energy_above_the_lowest_kj_per_mol": 8.61}